Reaction energies, calculated (isolated molecules, 298.15 K, machine-learned potential, ±3 kJ/mol)

| reaction | reaction enthalpy (kJ/mol) |
| --- | --- |
| C1=CN(c2ccco2)CC1 + ClCl → ClC1CC=CN1c1ccco1 + Cl | -140 |